**Computed geometry (isolated molecules, Å, at the energy minimum)**

30
C8H12ClN5O3S
C 0.945 0.704 -1.922
C 1.190 2.497 -0.336
H 1.841 4.422 -0.145
N 1.936 3.540 0.339
N -0.692 -0.165 -0.334
H 0.158 2.842 -0.441
H -1.126 -0.640 -1.113
O 2.756 -0.997 -0.547
H -3.559 -4.168 3.337
C -2.030 -1.824 0.721
C 1.189 1.204 0.479
H 1.528 2.737 -2.497
C 0.676 0.145 -0.504
N -2.497 -2.264 -0.391
H 2.216 0.974 0.762
H -0.022 0.889 -2.389
C -3.206 -3.493 1.212
H 2.769 1.826 -1.627
O 1.021 -2.173 -0.001
S -3.955 -4.718 2.184
Cl -2.158 0.619 1.799
O -2.426 -2.546 1.796
H 0.579 1.275 1.376
N -3.287 -3.376 -0.070
H 1.494 -0.005 -2.536
C 1.696 2.016 -1.699
N 1.563 -1.133 -0.335
H 2.923 3.314 0.356
H -0.360 -0.866 1.610
C -1.160 -0.637 0.914
SMILES: N[C@H]1CC[C@@](N[C@@H](Cl)c2nnc(S)o2)([N+](=O)[O-])C1

11
C4H3NO3
H 1.555 1.998 1.638
C -0.209 1.042 0.652
C 1.070 1.247 1.041
O -0.807 -1.980 -1.471
O -2.339 -0.505 -0.809
C -1.201 -0.877 -0.823
H 0.146 -2.089 -1.352
C -0.115 -0.142 -0.119
H -1.087 1.620 0.866
N 1.112 -0.595 -0.178
O 1.875 0.282 0.556
SMILES: O=C(O)c1ccon1

19
C9H8N2
C -1.867 -0.351 0.933
H -4.883 -1.506 2.725
H -2.643 1.567 0.330
N 0.373 -0.741 0.205
H 2.033 -1.106 -1.759
H 2.898 -0.094 0.325
N -0.711 1.312 -0.335
H 3.681 1.261 -0.628
C 1.536 0.933 -1.077
C -3.034 -0.792 1.622
H 2.802 0.227 -2.755
H -0.693 -2.121 1.300
C 2.896 0.525 -0.558
C -1.796 0.894 0.308
C 0.334 0.474 -0.361
C -0.719 -1.140 0.842
C -4.018 -1.172 2.209
H 1.436 1.915 -1.511
C 2.376 -0.084 -1.814
SMILES: C#Cc1cnc(C2CC2)nc1

21
C6H10O4S
C 0.043 0.340 -1.079
O -0.003 -1.545 -2.878
H 0.272 -0.873 1.336
H 1.098 0.090 -0.968
H -2.855 -1.545 -2.455
C -2.333 -0.637 -2.164
H -2.256 0.046 -3.004
C 0.055 0.184 1.491
C 2.518 0.228 2.282
O 2.434 0.650 0.917
C 1.333 0.925 1.791
H 2.470 -0.843 2.428
S -0.712 -1.154 -1.699
O -1.557 1.464 0.268
C -0.588 0.738 0.242
H 3.245 0.764 2.877
H -0.095 1.118 -1.826
O -0.830 -2.063 -0.593
H -2.819 -0.165 -1.314
H -0.644 0.301 2.317
H 1.224 1.977 2.030
SMILES: CS(=O)(=O)CC(=O)C[C@H]1CO1

23
C8H10O5
H -1.185 -3.061 -0.704
H -0.406 -0.066 -2.788
C 0.459 0.751 -1.034
C 1.647 1.612 1.052
H 1.367 -0.311 -2.657
H -2.281 0.104 2.676
H -1.750 -1.371 -0.807
H -1.622 -2.335 -2.273
C 0.419 -0.305 -2.120
H 2.536 1.127 -0.776
O -0.173 -0.543 1.353
O 1.208 -2.331 -1.152
O 0.537 1.548 1.877
H -1.404 1.442 3.476
C 0.243 -1.685 -1.486
C -1.634 0.961 2.530
C -1.170 -2.153 -1.297
O 2.500 2.388 1.350
C 1.707 0.746 -0.178
O -0.443 1.540 -0.875
H 1.945 -0.282 0.095
H -2.124 1.695 1.892
C -0.377 0.530 1.849
SMILES: CC(=O)CC(=O)CC(=O)OC(C)=O